# Reaction thermochemistry (computed, isolated molecules, 298.15 K, ±3 kJ/mol)

| reaction | type | ΔH (kJ/mol) | Gibbs energy of reaction (kJ/mol) |
| --- | --- | --- | --- |
| CS(=O)(=O)CC(O)=CCC#N ⇌ CS(=O)(=O)C=C=CCC#N + water, O | reverse of the addition of water to the C=C bond | 133.2 | 82.8 |
| CS(=O)C=C1CC=CCC1CF ⇌ CS(=O)C=C=CCF + 1,3-butadiene, C=CC=C | reverse of the Diels-Alder reaction with 1,3-butadiene | 222.7 | 158.3 |